**Calculated conformers (isolated molecules, atoms numbered as in the SMILES, hydrogens last, machine-learned potential, ±0.4 kJ/mol)**

CC(=O)N[C@H]1CCC(=O)[C@H](C(C)=O)C1:

| conformer | shape | relative energy (kJ/mol) |
| --- | --- | --- |
| 1 | C1-C2-N4-C5 -180°; C2-N4-C5-C6 163°; C8-C10-C11-C12 -175° | 0.0 |
| 2 | C1-C2-N4-C5 177°; C2-N4-C5-C6 76°; C8-C10-C11-C12 57° | 4.1 |
| 3 | C1-C2-N4-C5 172°; C2-N4-C5-C6 74°; C8-C10-C11-C12 71° | 6.8 |
| 4 | C1-C2-N4-C5 -177°; C2-N4-C5-C6 80°; C8-C10-C11-C12 139° | 9.6 |
| 5 | C1-C2-N4-C5 -14°; C2-N4-C5-C6 150°; C8-C10-C11-C12 67° | 10.9 |

CC(=O)N[C@H]1CCC(=O)[C@@H](C(C)=O)C1:

| conformer | shape | relative energy (kJ/mol) |
| --- | --- | --- |
| 1 | C1-C2-N4-C5 -179°; C2-N4-C5-C6 77°; C8-C10-C11-C12 -72° | 0.0 |
| 2 | C1-C2-N4-C5 -177°; C2-N4-C5-C6 85°; C8-C10-C11-C12 -67°; hydrogen bond N4-H···O13 2.10 Å | 0.3 |
| 3 | C1-C2-N4-C5 175°; C2-N4-C5-C6 155°; C8-C10-C11-C12 -76° | 1.8 |
| 4 | C1-C2-N4-C5 177°; C2-N4-C5-C6 159°; C8-C10-C11-C12 75° | 7.2 |

CC(=O)N[C@H]1CCC(=O)[C@H](C(C)C)C1:

| conformer | shape | relative energy (kJ/mol) |
| --- | --- | --- |
| 1 | C1-C2-N4-C5 -176°; C2-N4-C5-C6 80°; C8-C10-C11-C12 -179° | 0.0 |
| 2 | C1-C2-N4-C5 176°; C2-N4-C5-C6 77°; C8-C10-C11-C12 -74° | 1.0 |
| 3 | C1-C2-N4-C5 -176°; C2-N4-C5-C6 161°; C8-C10-C11-C12 -74° | 1.1 |
| 4 | C1-C2-N4-C5 -175°; C2-N4-C5-C6 159°; C8-C10-C11-C12 68° | 1.5 |
| 5 | C1-C2-N4-C5 -175°; C2-N4-C5-C6 160°; C8-C10-C11-C12 -63° | 4.6 |

CC(=O)N[C@H]1CCC(=O)[C@@H](C(C)C)C1:

| conformer | shape | relative energy (kJ/mol) |
| --- | --- | --- |
| 1 | C1-C2-N4-C5 178°; C2-N4-C5-C6 158°; C8-C10-C11-C12 74° | 0.0 |
| 2 | C1-C2-N4-C5 177°; C2-N4-C5-C6 158°; C8-C10-C11-C12 -69° | 0.2 |
| 3 | C1-C2-N4-C5 -176°; C2-N4-C5-C6 77°; C8-C10-C11-C12 -161° | 0.3 |
| 4 | C1-C2-N4-C5 -179°; C2-N4-C5-C6 79°; C8-C10-C11-C12 169° | 0.5 |
| 5 | C1-C2-N4-C5 -179°; C2-N4-C5-C6 -63°; C8-C10-C11-C12 -163° | 8.0 |

CC(=O)N[C@H]1CCC(=O)[C@H](Cc2ccccc2)C1:

| conformer | shape | relative energy (kJ/mol) |
| --- | --- | --- |
| 1 | C1-C2-N4-C5 175°; C2-N4-C5-C6 153°; C8-C10-C11-C12 171°; C10-C11-C12-C13 94° | 0.0 |
| 2 | C1-C2-N4-C5 173°; C2-N4-C5-C6 76°; C8-C10-C11-C12 172°; C10-C11-C12-C13 -76° | 0.8 |
| 3 | C1-C2-N4-C5 -180°; C2-N4-C5-C6 159°; C8-C10-C11-C12 -62°; C10-C11-C12-C13 91° | 5.1 |
| 4 | C1-C2-N4-C5 175°; C2-N4-C5-C6 75°; C8-C10-C11-C12 -82°; C10-C11-C12-C13 -100° | 5.4 |
| 5 | C1-C2-N4-C5 177°; C2-N4-C5-C6 159°; C8-C10-C11-C12 63°; C10-C11-C12-C13 -96° | 9.4 |

CC(=O)N[C@H]1CCC(=O)[C@@H](Cc2ccccc2)C1:

| conformer | shape | relative energy (kJ/mol) |
| --- | --- | --- |
| 1 | C1-C2-N4-C5 -180°; C2-N4-C5-C6 79°; C8-C10-C11-C12 -175°; C10-C11-C12-C13 -106° | 0.0 |
| 2 | C1-C2-N4-C5 -179°; C2-N4-C5-C6 79°; C8-C10-C11-C12 80°; C10-C11-C12-C13 -83° | 1.8 |
| 3 | C1-C2-N4-C5 175°; C2-N4-C5-C6 153°; C8-C10-C11-C12 -174°; C10-C11-C12-C13 -104° | 2.0 |
| 4 | C1-C2-N4-C5 178°; C2-N4-C5-C6 158°; C8-C10-C11-C12 80°; C10-C11-C12-C13 -83° | 2.2 |